Isomers (calculated, gas phase, 298.15 K)

**C11H15FO2 (±3 kJ/mol)**

isomer,relative enthalpy (kJ/mol)
COC(F)(Cc1ccc(C)cc1)OC,0.0
CCC(OC)(OC)c1ccc(F)cc1,45.0
COC(CF)(Cc1ccccc1)OC,62.8
COCC[C@@H](F)c1ccc(OC)cc1,74.2

**C7H10N2O3S (±1 kJ/mol)**

isomer,relative enthalpy (kJ/mol)
C=C[C@@H](NC(C)=O)S/C=C\[N+](=O)[O-],0.0
C=C[C@@H](NC(C)=O)S/C=C/[N+](=O)[O-],5.7